## Bond dissociation enthalpy by substituent (calculated, gas phase, 298.15 K, from a machine-learned potential, ±0.02 eV)

substituent	molecule	product	bond dissociation enthalpy (eV)
vinyl	C=CCCCCCCO	[CH2]C=C + [CH2]CCCCO	3.254
phenyl	OCCCCCCc1ccccc1	[CH2]CCCCO + [CH2]c1ccccc1	3.356
dimethylamino	CN(C)CCCCCCO	[CH2]N(C)C + [CH2]CCCCO	3.573
methylthio	CSCCCCCCO	[CH2]SC + [CH2]CCCCO	3.589
mercapto	OCCCCCCS	[CH2]CCCCO + [CH2]S	3.613
amino	NCCCCCCO	[CH2]N + [CH2]CCCCO	3.647
acetamido	CC(=O)NCCCCCCO	[CH2]NC(C)=O + [CH2]CCCCO	3.674
methoxycarbonyl	COC(=O)CCCCCCO	[CH2]C(=O)OC + [CH2]CCCCO	3.722
carboxy	O=C(O)CCCCCCO	[CH2]C(=O)O + [CH2]CCCCO	3.734
cyclopropyl	OCCCCCCC1CC1	[CH2]CCCCO + [CH2]C1CC1	3.739
methoxy	COCCCCCCO	[CH2]OC + [CH2]CCCCO	3.760
carbamoyl	NC(=O)CCCCCCO	[CH2]C(N)=O + [CH2]CCCCO	3.809
isopropyl	CC(C)CCCCCCO	[CH2]C(C)C + [CH2]CCCCO	3.816
ethyl	CCCCCCCCO	[CH2]CC + [CH2]CCCCO	3.821
chloro	OCCCCCCCl	[CH2]CCCCO + [CH2]Cl	3.843
tert-butyl	CC(C)(C)CCCCCCO	[CH2]C(C)(C)C + [CH2]CCCCO	3.846
benzyl	OCCCCCCCc1ccccc1	[CH2]CCCCO + [CH2]Cc1ccccc1	3.876
nitro	O=[N+]([O-])CCCCCCO	[CH2][N+](=O)[O-] + [CH2]CCCCO	3.945
fluoro	OCCCCCCF	[CH2]CCCCO + [CH2]F	3.983
trifluoromethyl	OCCCCCCC(F)(F)F	[CH2]CCCCO + [CH2]C(F)(F)F	4.044